**Computed bonds broken and formed (gas phase, 298.15 K, bond dissociation enthalpies in kJ/mol, ±2 kJ/mol)**

C=CCc1cc(CO)no1 + [H][H] → Cc1cc(CO)no1 + C=C: ΔH -35.5 kJ/mol
  broken: C-C in C=CCc1cc(CO)no1 368.9, H-H in [H][H] 435.4
  formed: C-H in Cc1cc(CO)no1 377.7, C-H in C=C 462.1